**Electron affinities of radicals, computed (isolated molecules, 298.15 K, from a machine-learned potential, ±0.7 kcal/mol)**

radical	anion	electron affinity (kcal/mol)
CCOc1ccc(CCc2c(CO)cccc2N[O])nn1	CCOc1ccc(CCc2c(CO)cccc2N[O-])nn1	32.6
CCOc1ccc(F)c([N]OC(C)C)c1	CCOc1ccc(F)c([N-]OC(C)C)c1	36.0
CCOc1ccc(CCc2c(CO)cccc2[N]O)nn1	CCOc1ccc(CCc2c(CO)cccc2[N-]O)nn1	44.8
CCOc1cc2cnccc2nc1C[O]	CCOc1cc2cnccc2nc1C[O-]	53.0
[CH2]C(=O)c1cc(C=O)ccc1OCC	[CH2-]C(=O)c1cc(C=O)ccc1OCC	54.2
CCOc1ccc(N(C)C[O])cc1C	CCOc1ccc(N(C)C[O-])cc1C	56.6
CCOC1=N[N]C=C1	CCOc1cc[n-]n1	57.6
CCOc1cc2c(cc1OC(F)(F)F)CC([S])OC2	CCOc1cc2c(cc1OC(F)(F)F)CC([S-])OC2	60.1
CCOc1ccc(CCc2c(C[O])cccc2NO)nn1	CCOc1ccc(CCc2c(C[O-])cccc2NO)nn1	63.2
CCOc1ccc([N]C(=O)OCc2cccnn2)nc1	CCOc1ccc([N-]C(=O)OCc2cccnn2)nc1	70.1
CCOc1cc2c(C=O)c(C)oc2cc1[N]C(=O)c1ncco1	CCOc1cc2c(C=O)c(C)oc2cc1[N-]C(=O)c1ncco1	73.9
CCOc1ccc2nc(S([NH])(=O)=O)cnc2c1C(C)C	CCOc1ccc2nc(S([NH-])(=O)=O)cnc2c1C(C)C	82.9